Calculated enthalpies of isomers of C9H15N (gas phase, 298.15 K, ±0.8 kJ/mol)

isomer,enthalpy above the lowest of these (kJ/mol)
N/C(=C\C1CCC1)C1CC1,0
N/C(=C/C1CCC1)C1CC1,4